## Electron affinities of radicals (calculated, isolated molecules, 298.15 K, ±3 kJ/mol)

| radical | anion | electron affinity (kJ/mol) |
| --- | --- | --- |
| [O]CC(Cc1ccc(F)cc1)c1ccccc1 | [O-]CC(Cc1ccc(F)cc1)c1ccccc1 | 239 |